## Proton affinities, computed (gas phase, 298.15 K, from a machine-learned potential, ±0.6 kcal/mol)

### CS(=O)(=O)N1CCC(N)C1

| ion formed | atom | proton affinity (kcal/mol) |
| --- | --- | --- |
| CS(=O)(=O)N1CCC([NH3+])C1 | N | 226.9 |

### C=CCNC(=O)c1cccc(OC)c1

| ion formed | atom | proton affinity (kcal/mol) |
| --- | --- | --- |
| C=CCNC(=[OH+])c1cccc(OC)c1 | O | 220.3 |
| C=CCNC(=O)c1cccc([OH+]C)c1 | O | 187.6 |

### CSc1cccc(C(=O)OCC#N)c1

| ion formed | atom | proton affinity (kcal/mol) |
| --- | --- | --- |
| C[SH+]c1cccc(C(=O)OCC#N)c1 | S | 195.9 |
| CSc1cccc(C(=[OH+])OCC#N)c1 | O | 194.2 |

### CC(C)(C)C(N)C(=O)NCC1CO1

| ion formed | atom | proton affinity (kcal/mol) |
| --- | --- | --- |
| CC(C)(C)C([NH3+])C(=O)NCC1CO1 | N | 227.8 |
| CC(C)(C)C(N)C(=[OH+])NCC1CO1 | O | 226.3 |